Calculated bond lengths and angles (gas phase, atoms numbered as in the SMILES, hydrogens last)

CC(=O)O[C@@H]1CNC(=O)C1

bond	length (Å)
C1-C2	1.498
C2=O3	1.204
C2-O4	1.349
O4-C5	1.438
C5-C6	1.532
C6-N7	1.448
N7-C8	1.362
C8=O9	1.211
C8-C10	1.521
C10-C5	1.518

angle	value (degrees)
C1-C2-O3	125.8
C1-C2-O4	110.9
O3-C2-O4	123.2
C2-O4-C5	115.3
O4-C5-C6	110.5
O4-C5-C10	106.4
C6-C5-C10	104.2
C5-C6-N7	102.5
C6-N7-C8	114.7
N7-C8-O9	126.3
N7-C8-C10	106.6
O9-C8-C10	127.1
C8-C10-C5	104.7

CC(=O)ON1C[C@@H](C#N)CC1=O

bond	length (Å)
C1-C2	1.492
C2=O3	1.195
C2-O4	1.385
O4-N5	1.383
N5-C6	1.451
C6-C7	1.546
C7-C8	1.459
C8#N9	1.156
C7-C10	1.538
C10-C11	1.517
C11=O12	1.204
C11-N5	1.377

angle	value (degrees)
C1-C2-O3	128.2
C1-C2-O4	109.2
O3-C2-O4	122.6
C2-O4-N5	112.0
O4-N5-C6	119.0
O4-N5-C11	117.9
C6-N5-C11	115.7
N5-C6-C7	102.1
C6-C7-C8	112.6
C6-C7-C10	104.9
C8-C7-C10	113.9
C7-C8-N9	178.9
C7-C10-C11	102.7
C10-C11-O12	129.0

CC(=O)ON1C[C@@H](C(C)=O)CC1=O

bond	length (Å)
C1-C2	1.495
C2=O3	1.192
C2-O4	1.381
O4-N5	1.384
N5-C6	1.449
C6-C7	1.529
C7-C8	1.514
C8-C9	1.506
C8=O10	1.211
C7-C11	1.541
C11-C12	1.519
C12=O13	1.206
C12-N5	1.372

angle	value (degrees)
C1-C2-O3	127.8
C1-C2-O4	108.7
O3-C2-O4	123.5
C2-O4-N5	112.2
O4-N5-C6	118.2
O4-N5-C12	117.1
C6-N5-C12	115.1
N5-C6-C7	100.3
C6-C7-C8	113.6
C6-C7-C11	104.3
C8-C7-C11	113.4
C7-C8-C9	116.1
C7-C8-O10	121.6
C9-C8-O10	122.3

CC(=O)ON1C[C@@H](C=O)CC1=O

bond	length (Å)
C1-C2	1.493
C2=O3	1.195
C2-O4	1.382
O4-N5	1.385
N5-C6	1.452
C6-C7	1.529
C7-C8	1.514
C8=O9	1.204
C7-C10	1.538
C10-C11	1.516
C11=O12	1.205
C11-N5	1.378

angle	value (degrees)
C1-C2-O3	127.8
C1-C2-O4	109.2
O3-C2-O4	123.0
C2-O4-N5	112.7
O4-N5-C6	118.8
O4-N5-C11	117.5
C6-N5-C11	114.6
N5-C6-C7	100.4
C6-C7-C8	112.1
C6-C7-C10	104.9
C8-C7-C10	110.7
C7-C8-O9	124.8
C7-C10-C11	104.8
C10-C11-O12	128.4